Computed geometry and vibrations (gas phase, Å, at the energy minimum)

C[C@@H]1CC[C@@H](OC(F)(F)F)[C@@H]1P(C)C, C9H16F3OP:

Vibrational wavenumbers, cm⁻¹: 27, 42, 63, 75, 134, 140, 163, 196, 204, 219, 225, 230, 250, 282, 307, 358, 373, 418, 439, 498, 577, 626, 639, 672, 687, 692, 730, 802, 808, 829, 856, 874, 891, 932, 938, 944, 968, 994, 1011, 1029, 1075, 1087, 1123, 1134, 1178, 1187, 1228, 1247, 1264, 1283, 1298, 1316, 1319, 1330, 1335, 1341, 1365, 1382, 1423, 1425, 1466, 1468, 1476, 1482, 1486, 1500, 1504, 1510, 3010, 3022, 3029, 3035, 3048, 3064, 3068, 3079, 3102, 3108, 3110, 3114, 3115, 3126, 3133, 3137
Zero-point energy: 644 kJ/mol
Entropy at 298.15 K (vibrations below 60 cm^-1 counted as 60): 520.0 J/(mol K)
Rotational constants (GHz): 0.851, 0.443, 0.330

30
C[C@@H]1CC[C@@H](OC(F)(F)F)[C@@H]1P(C)C C9H16F3OP
C 0.4523 -1.4644 1.8488
H -0.1519 -1.1446 -0.7411
F 2.6137 1.9679 -1.4363
H 2.5353 -0.9254 1.3909
H -3.5189 0.3398 -1.9084
F 3.7296 0.2408 -2.0787
H -0.4996 -0.1290 -2.9620
H -1.5906 -1.5609 1.1024
C 2.9948 0.7277 -1.0933
H -3.3676 -0.3294 -0.2862
H 0.6443 -2.4071 1.3343
H 0.2955 1.4203 -2.6233
H 0.3681 -1.6756 2.9144
H 1.6663 0.2742 2.3292
C -1.3581 0.2674 2.1959
C -0.2922 -0.2837 -0.0772
H -2.5371 -1.1140 -1.6461
H -0.6229 1.0527 2.3763
H -2.2422 0.7470 1.7777
C 1.5637 -0.4589 1.5304
C -0.8113 -0.8166 1.2721
H 1.1178 1.3318 0.3450
C -2.8341 -0.1539 -1.2196
H -1.6297 -0.1651 3.1588
O 1.9608 -0.0896 -0.8904
F 3.7772 0.8641 -0.0136
H -1.3325 1.4046 -3.2969
P -1.3865 0.9409 -0.9286
C -0.6562 0.8926 -2.6125
C 1.1119 0.2467 0.2379

C[C@@H]1CC[C@@H](OC(F)(F)F)[C@H]1P(C)C, C9H16F3OP:

Vibrational wavenumbers, cm⁻¹: 29, 45, 70, 78, 115, 145, 165, 199, 205, 222, 234, 258, 268, 280, 302, 340, 398, 426, 444, 495, 584, 615, 639, 665, 688, 726, 749, 768, 825, 843, 863, 882, 895, 917, 934, 948, 965, 983, 1006, 1020, 1055, 1073, 1116, 1151, 1172, 1188, 1222, 1234, 1259, 1289, 1304, 1316, 1320, 1330, 1333, 1344, 1364, 1374, 1413, 1414, 1468, 1470, 1477, 1485, 1488, 1501, 1506, 1509, 3007, 3019, 3023, 3026, 3038, 3050, 3064, 3100, 3103, 3108, 3109, 3110, 3114, 3123, 3136, 3138
Zero-point energy: 644 kJ/mol
Entropy at 298.15 K (vibrations below 60 cm^-1 counted as 60): 517.4 J/(mol K)
Rotational constants (GHz): 0.845, 0.462, 0.339

30
C[C@@H]1CC[C@@H](OC(F)(F)F)[C@H]1P(C)C C9H16F3OP
C 0.2404 0.2394 0.1411
H -0.1243 1.5842 2.5781
H -1.1371 1.8798 -0.2883
F 0.1083 -3.3997 -1.3053
H -1.1240 2.8997 1.9601
C -0.3613 2.1704 1.6878
H 1.0752 0.2999 0.8485
H -0.9077 -0.8436 2.3717
C -1.4253 -0.9329 1.4140
C -0.8516 1.2625 0.5665
C -0.3787 -1.1482 0.3321
C -2.0489 0.4011 1.0131
H 2.5592 1.9054 -0.2715
H 0.3662 -1.9051 0.5710
C 1.9116 2.0623 -1.1366
H 1.8770 -1.6645 -1.7145
H -2.6091 0.8681 1.8222
F -1.7111 -3.5328 -0.1819
C -1.1029 -2.8385 -1.1552
H -2.7325 0.2413 0.1800
H 2.9363 -0.4454 -2.4153
H 0.5393 2.7116 1.3981
H 1.2517 2.9068 -0.9409
P 0.9176 0.5704 -1.5509
H -2.1323 -1.7551 1.4842
H 2.8696 -0.6381 -0.6544
C 2.2798 -0.6632 -1.5732
H 2.5294 2.3187 -1.9970
O -1.0366 -1.5316 -0.9080
F -1.7783 -3.0229 -2.2754